Calculated geometry (gas phase, Å, at the energy minimum)

20
C8H9NO2
H -3.7276 2.4850 1.6051
H -1.4566 2.8809 0.8129
C -3.1139 1.6660 1.2613
H -3.5358 0.6714 1.2822
H -2.2907 -2.6390 0.6486
C -1.9124 -1.6522 0.5435
H 0.6116 -0.6759 -1.1581
C 1.3722 0.3893 0.5205
H 3.6825 -2.1829 -2.2366
C 2.8040 -0.9098 -0.9206
C 1.4656 -0.3918 -0.5620
O 3.8249 -0.6310 -0.3167
O 0.2771 0.9839 1.0272
C -0.9487 0.8253 0.3042
H -0.7408 1.0249 -0.7529
H 2.2542 0.6130 1.1038
H 1.9683 -2.0834 -2.4052
N 2.8184 -1.7219 -2.0183
C -1.4749 -0.5355 0.4344
C -1.8776 1.8838 0.8265

Structure: C#C[C@@H](C=C)O/C=C/C(N)=O

20
C8H9NO2
O 0.2171 -0.6639 0.0232
C -1.5877 0.0191 -1.4297
C 2.0036 0.8469 0.4313
H -2.7606 1.4395 -2.4333
H -1.0150 -0.2596 -2.3056
O 4.2936 0.3338 0.5103
H 1.9454 -1.7289 0.0695
C -1.2054 -0.7339 -0.1852
C 3.1552 -0.0822 0.3655
H -1.3792 -1.7980 -0.3445
C -1.9363 -0.3150 1.0122
C -2.5286 0.0346 2.0006
C 0.7030 0.5826 0.2759
H 3.6630 -2.0286 0.1366
C -2.5366 0.9480 -1.4984
H -3.1102 1.2297 -0.6263
H -0.0402 1.3654 0.3516
H -3.0456 0.3332 2.8790
H 2.2771 1.8706 0.6326
N 2.8874 -1.3935 0.1348

Structure: C#C[C@@H](C=C)O/C=C\C(N)=O

21
C9H10O2
H 3.2105 1.8211 -0.3576
C -0.3722 1.0526 -1.5760
H 0.7277 0.3379 2.1598
H -2.3239 1.9281 -2.3250
H 1.9366 0.9205 -2.9994
H 0.8862 -0.5888 -1.2478
H -3.2551 -2.0489 2.7714
H 3.8846 2.0446 -2.0697
H -0.9189 -1.0186 -0.0709
C 0.4113 0.0917 1.1555
C 0.9107 0.4995 -1.1166
C 3.1046 1.6750 -1.4213
H -0.9301 -1.1574 3.0384
C -1.2580 -1.4426 2.0446
C -1.4091 1.5148 -1.9789
H -3.1163 -1.8694 0.9483
C -2.6141 -1.9726 1.9024
C -0.5749 -0.7781 0.9250
O -1.4902 -2.8541 1.8983
C 2.0441 1.0592 -1.9316
O 1.1465 0.7853 0.2512

Structure: C#C[C@@H](C=C)O/C=C/[C@H]1CO1